Computed electron affinities of radicals (gas phase, 298.15 K, from a machine-learned potential, ±0.5 kcal/mol)

radical: anion, electron affinity (kcal/mol)
[O]CCC#Cc1c(F)ccnc1Br: [O-]CCC#Cc1c(F)ccnc1Br, 53.6
O=C(OCBr)[C](O)Cl: O=C(OCBr)[C-](O)Cl, 46.1